Calculated geometry (isolated molecules, Å, at the energy minimum):

28
C12H13NO2
C -3.129 1.301 0.151
C -2.243 2.261 -0.337
H 1.659 -3.585 -0.809
C 1.060 0.378 -0.341
H 3.264 -1.800 -1.403
H -5.089 0.820 0.350
H -0.229 2.713 -0.890
N -4.472 1.615 0.375
H 3.823 0.048 0.055
H -2.609 3.248 -0.587
O 2.119 -3.219 1.116
C -0.898 1.956 -0.502
C 2.573 -1.581 -0.588
H 1.259 -0.506 1.617
H -3.307 -0.721 0.852
C 1.850 0.123 0.949
C -1.288 -0.257 0.307
O 0.711 -1.274 -2.116
C 3.098 -0.641 0.489
C -2.633 0.035 0.472
C 1.344 -0.871 -1.175
H -0.935 -1.250 0.558
H -4.821 2.362 -0.201
C -0.396 0.698 -0.182
C 2.084 -2.911 -0.049
H 1.547 1.195 -0.888
H 3.575 -1.183 1.302
H 2.083 1.045 1.476

Structure: Nc1ccc([C@H]2CC[C@@H](C=O)C2=O)cc1